Reaction enthalpies from bond strengths (computed, isolated molecules, 298.15 K, bond dissociation enthalpies in kcal/mol, ±0.5 kcal/mol)

CCC1COC(CN)C1 + hydrogen peroxide, OO → CC(O)C1COC(CN)C1 + water, O
Broken: C-H in CCC1COC(CN)C1 98.6, O-O in hydrogen peroxide, OO 50.1
Formed: C-O in CC(O)C1COC(CN)C1 94.9, H-O in water, O 118.6
ΔH = 148.7 - 213.5 = -64.8 kcal/mol